## Enthalpies of isomers, calculated (gas phase, 298.15 K)

### C6H14OSi (±0.8 kJ/mol)

| isomer | enthalpy above the lowest of these (kJ/mol) |
| --- | --- |
| C/C(O)=C\[Si](C)(C)C | 0.0 |
| C/C(O)=C/[Si](C)(C)C | 1.2 |

### C5H9NOS (±1.5 kJ/mol)

| isomer | enthalpy above the lowest of these (kJ/mol) |
| --- | --- |
| CN1C[C@H](S)CC1=O | 0.0 |
| CC(=O)N[C@H]1CCS1 | 42.0 |
| N#CCCSCCO | 80.3 |
| C=CCC(=O)SCN | 84.5 |
| CC(=O)C/C=N/CS | 100.6 |
| C[S@](=O)/C=C/C=C/N | 190.6 |

### C7H13F2NO (±2 kJ/mol)

| isomer | enthalpy above the lowest of these (kJ/mol) |
| --- | --- |
| CC(C)CN(C=O)CC(F)F | 0.0 |
| CC(C)CC(=N)OCC(F)F | 35.5 |
| OCCC(F)(F)[C@H]1CCNC1 | 36.9 |
| OC[C@H]1CCNC[C@@H]1C(F)F | 45.3 |
| CCC/C(=N\CC(F)F)OC | 68.9 |
| N[C@](O)(CC(F)F)C1CCC1 | 76.0 |
| N[C@](O)(CC1CCC1)C(F)F | 81.5 |
| CN(C)[C@H](CC=O)CC(F)F | 100.2 |
| CN(/C=C/CCO)CC(F)F | 129.9 |
| CC(C)(C)/C(CC(F)F)=N/O | 142.4 |
| COCCN(C)/C=C/C(F)F | 164.1 |
| COC/C=C/N(C)CC(F)F | 172.4 |

### C8H16NO2P (±2 kJ/mol)

| isomer | enthalpy above the lowest of these (kJ/mol) |
| --- | --- |
| CC(=O)N[C@H](CC=O)CP(C)C | 0.0 |
| CC(=O)NC[C@H](CC=O)P(C)C | 5.9 |
| CO/C(CC(C)=O)=N/CP(C)C | 84.3 |

### C7H16NOP (±0.8 kJ/mol)

| isomer | enthalpy above the lowest of these (kJ/mol) |
| --- | --- |
| C[P@](CCO)[N@@]1CC1(C)C | 0.0 |
| C[P@](CCO)[N@]1CC1(C)C | 0.0 |

### C10H11BrO (±2 kJ/mol)

| isomer | enthalpy above the lowest of these (kJ/mol) |
| --- | --- |
| CC(=O)C[C@H](Br)c1ccccc1 | 0.0 |
| CC(=O)[C@H](Br)Cc1ccccc1 | 0.3 |
| O=C(CBr)CCc1ccccc1 | 14.1 |
| Cc1ccc([C@H](C=O)CBr)cc1 | 22.3 |
| Cc1ccc(C[C@H](Br)C=O)cc1 | 23.0 |
| O=CC[C@H](Br)Cc1ccccc1 | 24.4 |
| Br[C@H]1C[C@H](c2ccccc2)CO1 | 26.7 |
| Br[C@H]1CO[C@H](c2ccccc2)C1 | 39.8 |
| Cc1ccc(CO/C=C\Br)cc1 | 109.7 |
| Br/C=C\OCCc1ccccc1 | 113.3 |
| CC#CCC[C@H](Br)c1ccco1 | 214.3 |
| CC#C[C@H](Br)CCc1ccco1 | 217.5 |

### C12H14O3 (±3 kJ/mol)

| isomer | enthalpy above the lowest of these (kJ/mol) |
| --- | --- |
| O=C1O[C@H](Cc2ccccc2)C[C@H]1CO | 0.0 |
| O=C1O[C@H](CO)C[C@H]1Cc1ccccc1 | 5.5 |
| CO[C@H]1C[C@H](Cc2ccccc2)C(=O)O1 | 22.9 |
| Cc1ccc(C(=O)CCC(=O)CO)cc1 | 33.6 |
| O=C(CCO)CCC(=O)c1ccccc1 | 41.6 |
| O=C(CCO)CC(=O)Cc1ccccc1 | 56.6 |
| CO[C@H]1C[C@H](Cc2ccccc2)OC1=O | 58.6 |
| COc1ccc(C(=O)CCC(C)=O)cc1 | 66.1 |
| O=C1[C@H](CO)CC[C@@H]1Oc1ccccc1 | 96.3 |
| O=C(OCC1CC1)[C@H](O)c1ccccc1 | 110.0 |
| COCC(=O)CC(=O)Cc1ccccc1 | 110.2 |
| CO[C@H]1CC[C@H](Oc2ccccc2)C1=O | 149.5 |

### C8H16N2O2 (±0.9 kJ/mol)

| isomer | enthalpy above the lowest of these (kJ/mol) |
| --- | --- |
| CN(C)[C@H]1CCC[C@H]([N+](=O)[O-])C1 | 0.0 |
| CN(C)[C@H]1CCC[C@@H]([N+](=O)[O-])C1 | 1.9 |